Computed conformers (gas phase, atoms numbered as in the SMILES, hydrogens last, ±0.004 eV):

CC#CC(CC(F)F)(OC)OC:

conformer	shape	ΔE (eV)
1	C3-C4-C5-C6 176°; C4-C5-C6-F7 -85°; C3-C4-O9-C10 -61°; C3-C4-O11-C12 -55°	0.000
2	C3-C4-C5-C6 -59°; C4-C5-C6-F7 -162°; C3-C4-O9-C10 -57°; C3-C4-O11-C12 -180°	0.017
3	C3-C4-C5-C6 -69°; C4-C5-C6-F7 -170°; C3-C4-O9-C10 -53°; C3-C4-O11-C12 -58°	0.028
4	C3-C4-C5-C6 70°; C4-C5-C6-F7 -69°; C3-C4-O9-C10 -63°; C3-C4-O11-C12 19°	0.071
5	C3-C4-C5-C6 -140°; C4-C5-C6-F7 -71°; C3-C4-O9-C10 -58°; C3-C4-O11-C12 180°	0.103

Br/C=C/CC1CC1:

conformer	shape	ΔE (eV)
1	C2-C3-C4-C5 119°; C3-C4-C5-C6 153°	0.000
2	C2-C3-C4-C5 5°; C3-C4-C5-C6 -154°	0.003
3	C2-C3-C4-C5 118°; C3-C4-C5-C6 -83°	0.012
4	C2-C3-C4-C5 114°; C3-C4-C5-C6 -38°	0.040

Br/C=C\CC1CC1:

conformer	shape	ΔE (eV)
1	C2-C3-C4-C5 115°; C3-C4-C5-C6 -154°	0.000
2	C2-C3-C4-C5 113°; C3-C4-C5-C6 82°	0.001
3	C2-C3-C4-C5 100°; C3-C4-C5-C6 32°	0.028
4	C2-C3-C4-C5 15°; C3-C4-C5-C6 78°	0.153